## Conformers of N[C@H]1C[C@H]2SC[C@H]2S1, computed (gas phase, atoms numbered as in the SMILES, hydrogens last, from a machine-learned potential, ±0.004 eV)

conformer: shape | energy above the lowest (eV)
1: H9-N1-C2-C3 -179° | 0.000
2: H9-N1-C2-C3 -65° | 0.095
3: H9-N1-C2-C3 -47° | 0.123
4: H9-N1-C2-C3 62° | 0.126
5: H9-N1-C2-C3 70° | 0.186

17
N[C@H]1C[C@H]2SC[C@H]2S1 conformer 1, 0.000 eV
N -1.93 0.49 1.05
C -0.55 0.92 1.13
C 0.39 -0.25 1.42
C 0.87 -0.85 0.11
S -0.37 -1.77 -0.89
C 0.22 -0.52 -2.09
C 0.99 0.23 -0.99
S 0.18 1.73 -0.36
H -2.53 1.27 0.84
H -2.04 -0.20 0.31
H -0.48 1.67 1.91
H 1.27 0.13 1.95
H -0.10 -0.98 2.05
H 1.77 -1.44 0.24
H -0.57 0.04 -2.57
H 0.87 -0.97 -2.84
H 2.01 0.49 -1.27

17
N[C@H]1C[C@H]2SC[C@H]2S1 conformer 2, 0.095 eV
N 1.78 -1.96 0.24
C 0.52 -1.31 0.48
C 0.70 0.14 0.90
C -0.66 0.81 0.80
S -0.65 2.56 0.24
C -0.91 1.63 -1.33
C -1.30 0.38 -0.53
S -0.59 -1.22 -1.01
H 2.25 -1.54 -0.55
H 1.65 -2.94 0.04
H -0.01 -1.87 1.24
H 1.12 0.20 1.90
H 1.40 0.62 0.21
H -1.27 0.64 1.68
H 0.02 1.51 -1.88
H -1.67 2.05 -1.97
H -2.39 0.30 -0.45

17
N[C@H]1C[C@H]2SC[C@H]2S1 conformer 3, 0.123 eV
N 1.95 1.03 -0.30
C 0.73 0.85 -1.06
C 0.25 -0.60 -1.28
C -0.61 -1.03 -0.11
S 0.26 -1.35 1.48
C -0.93 -0.05 1.97
C -1.36 0.18 0.50
S -0.69 1.67 -0.27
H 1.93 0.46 0.54
H 2.75 0.72 -0.85
H 0.87 1.35 -2.02
H -0.36 -0.63 -2.19
H 1.10 -1.26 -1.43
H -1.26 -1.86 -0.37
H -0.47 0.81 2.44
H -1.73 -0.45 2.59
H -2.44 0.17 0.35

17
N[C@H]1C[C@H]2SC[C@H]2S1 conformer 4, 0.126 eV
N 1.34 -0.26 1.33
C 0.04 0.38 1.38
C -0.11 1.42 0.27
C -0.55 0.72 -1.03
S 0.77 0.06 -2.11
C 0.14 -1.48 -1.34
C -1.05 -0.71 -0.71
S -1.27 -0.84 1.07
H 2.07 0.43 1.47
H 1.42 -0.94 2.07
H -0.20 0.83 2.35
H -0.88 2.13 0.56
H 0.82 1.97 0.12
H -1.25 1.33 -1.58
H 0.83 -1.86 -0.60
H -0.14 -2.24 -2.06
H -1.99 -0.95 -1.20